Calculated bonds broken and formed (gas phase, 298.15 K, bond dissociation enthalpies in kJ/mol, ±2 kJ/mol)

COCN=CCBr + CCl (chloromethane) -> CBr (bromomethane) + COCN=CCCl: ΔH 0.1 kJ/mol
  broken: Br-C in COCN=CCBr 247.1, C-Cl in CCl (chloromethane) 349.7
  formed: Br-C in CBr (bromomethane) 293.5, C-Cl in COCN=CCCl 303.2